Bond strengths of NC(S)C(=O)NCO (computed, isolated molecules, 298.15 K, machine-learned potential, ±1.9 kJ/mol)

| bond | radicals formed | bond dissociation enthalpy (kJ/mol) |
| --- | --- | --- |
| C-N | amino radical ([NH2]) + O=C([CH]S)NCO | 307.6 |
| C-S | N[CH]C(=O)NCO + sulfanyl radical ([SH]) | 255.8 |
| C-C | N[CH]S + O=[C]NCO | 335.8 |
| C-N | NC(S)[C]=O + [NH]CO | 420.2 |
| C-N | [NH]C(=O)C(N)S + [CH2]O | 421.3 |
| C-O | [CH2]NC(=O)C(N)S + hydroxyl radical ([OH]) | 385.7 |
| N-H | [NH]C(S)C(=O)NCO + hydrogen atom ([H]) | 428.9 |
| C-H | N[C](S)C(=O)NCO + hydrogen atom ([H]) | 331.3 |
| S-H | NC([S])C(=O)NCO + hydrogen atom ([H]) | 372.7 |
| N-H | NC(S)C(=O)[N]CO + hydrogen atom ([H]) | 462.6 |
| C-H | NC(S)C(=O)N[CH]O + hydrogen atom ([H]) | 385.2 |
| O-H | NC(S)C(=O)NC[O] + hydrogen atom ([H]) | 450.3 |